**Calculated geometry (gas phase, Å, at the energy minimum)**

44
C12H20BN7O4
N -3.6166 5.6930 4.0422
H -1.5905 -3.4191 -2.0263
H 2.9331 2.0253 -2.9641
H -1.3701 -4.5089 -0.6587
C -3.7859 4.7606 3.1957
C 2.5424 0.7184 -1.3479
O -4.1855 2.8023 1.2945
H 1.9964 -4.5128 -2.1644
C 4.3290 1.9200 -1.3333
B -2.9599 2.9907 1.8259
N 3.2154 1.6425 -2.0811
H -4.7687 4.5771 2.7937
H 0.8574 -4.5472 0.5959
H 0.6065 -5.4974 -1.6968
O 1.3855 0.2473 -1.7919
H -0.1214 2.7593 2.4995
C 0.2219 1.1937 1.1126
C -1.1101 -3.5249 -1.0513
H 1.8645 -2.1663 -2.1636
C -0.7047 0.6036 0.2782
H -1.7805 5.1760 4.0475
H -1.5177 -2.7720 -0.3808
O -2.7535 3.9713 2.7734
N 4.3338 1.2189 -0.2399
H 5.0848 2.6241 -1.6306
O -2.3165 5.8462 4.4950
H 0.2277 -1.9027 -2.7358
H -4.1527 2.0824 0.6543
C 0.7711 -0.8301 -0.9768
N -0.4913 2.1427 1.7989
N 3.1781 0.4365 -0.2439
C 0.8265 -2.0754 -1.8359
C 1.0512 -3.5504 0.1987
C 0.9083 -4.5256 -2.0886
H 0.6450 -2.8279 0.9075
N -0.5349 -0.4601 -0.6032
H 2.1325 -3.4112 0.1482
H 1.3911 -0.9248 -0.0890
N -1.9281 1.1708 0.4388
C 0.4081 -3.4031 -1.1791
C -1.7778 2.1109 1.3728
H -1.2168 -0.4634 -1.3463
H 1.2769 1.0345 1.2504
H 0.4961 -4.4249 -3.0942
SMILES: CC(C)(C)C[C@H](Nc1c[nH]c(B(O)O/C=N\O)n1)Oc1nnc[nH]1